Calculated bonds broken and formed (gas phase, 298.15 K, bond dissociation enthalpies in kcal/mol, ±0.5 kcal/mol)

CC(=O)NCN=CCN + S → CC(=O)NS + CN=CCN: ΔH 14.1 kcal/mol
  broken: N-C in CC(=O)NCN=CCN 85.4, S-H in S 90.9
  formed: N-S in CC(=O)NS 72.6, C-H in CN=CCN 89.6